Effects of one substituent (computed, isolated molecules, 298.15 K, from a machine-learned potential, ±0.03 eV):

**Bond dissociation enthalpy**

{"substituent": "tert-butyl", "molecule": "CC(C)(C)c1cccc(Cl)c1", "product": "CC(C)(C)c1[c]c(Cl)ccc1 + [H]", "bond_dissociation_enthalpy_ev": 4.904}
{"substituent": "acetyl", "molecule": "CC(=O)c1cccc(Cl)c1", "product": "CC(=O)c1[c]c(Cl)ccc1 + [H]", "bond_dissociation_enthalpy_ev": 4.924}
{"substituent": "methyl", "molecule": "Cc1cccc(Cl)c1", "product": "Cc1[c]c(Cl)ccc1 + [H]", "bond_dissociation_enthalpy_ev": 4.954}
{"substituent": "cyano", "molecule": "N#Cc1cccc(Cl)c1", "product": "N#Cc1[c]c(Cl)ccc1 + [H]", "bond_dissociation_enthalpy_ev": 5.046}
{"substituent": "acetoxy", "molecule": "CC(=O)Oc1cccc(Cl)c1", "product": "CC(=O)Oc1[c]c(Cl)ccc1 + [H]", "bond_dissociation_enthalpy_ev": 5.053}

{"substituent": "4-fluorophenyl", "molecule": "C=CCNC(=O)Nc1ccc(F)cc1", "product": "C=CC[NH] + O=[C]Nc1ccc(F)cc1", "bond_dissociation_enthalpy_ev": 4.080}
{"substituent": "benzyl", "molecule": "C=CCNC(=O)NCc1ccccc1", "product": "C=CC[NH] + O=[C]NCc1ccccc1", "bond_dissociation_enthalpy_ev": 4.110}
{"substituent": "oxiranyl", "molecule": "C=CCNC(=O)NC1CO1", "product": "C=CC[NH] + O=[C]NC1CO1", "bond_dissociation_enthalpy_ev": 4.168}
{"substituent": "silyl", "molecule": "C=CCNC(=O)N[SiH3]", "product": "C=CC[NH] + O=[C]N[SiH3]", "bond_dissociation_enthalpy_ev": 4.172}
{"substituent": "methylsulfonyl", "molecule": "C=CCNC(=O)NS(C)(=O)=O", "product": "C=CC[NH] + CS(=O)(=O)N[C]=O", "bond_dissociation_enthalpy_ev": 4.356}

**Imine formation with methylamine with CN**

{"substituent": "carboxy", "molecule": "O=C(O)CC(=O)Cc1cccs1", "product": "CN=C(CC(=O)O)Cc1cccs1 + O", "reaction_enthalpy_ev": -0.090}
{"substituent": "bromo", "molecule": "O=C(CBr)Cc1cccs1", "product": "CN=C(CBr)Cc1cccs1 + O", "reaction_enthalpy_ev": -0.084}
{"substituent": "H", "molecule": "CC(=O)Cc1cccs1", "product": "CN=C(C)Cc1cccs1 + O", "reaction_enthalpy_ev": -0.044}
{"substituent": "methoxymethyl", "molecule": "COCCC(=O)Cc1cccs1", "product": "CN=C(CCOC)Cc1cccs1 + O", "reaction_enthalpy_ev": -0.017}
{"substituent": "trimethylsilyl", "molecule": "C[Si](C)(C)CC(=O)Cc1cccs1", "product": "CN=C(Cc1cccs1)C[Si](C)(C)C + O", "reaction_enthalpy_ev": 0.068}